# Bond strengths (calculated, isolated molecules, 298.15 K, ±1.9 kJ/mol)

## C#CCOC(F)(F)F

bond: radicals formed | bond dissociation enthalpy (kJ/mol)
- C-C: [C]#C + [CH2]OC(F)(F)F | 507.2
- C-O: C#C[CH2] + [O]C(F)(F)F | 347.3
- C-O: C#CC[O] + F[C](F)F | 434.5
- C-F: C#CCO[C](F)F + fluorine atom, [F] | 534.2
- C-H: [C]#CCOC(F)(F)F + hydrogen atom, [H] | 561.3
- C-H: C#C[CH]OC(F)(F)F + hydrogen atom, [H] | 369.4

## Cc1nc(CN)c(N)o1

- C-C: methyl radical, [CH3] + NCc1n[c]oc1N | 471.4
- C-C: Cc1n[c]c(N)o1 + [CH2]N | 442.4
- C-N: [CH2]c1nc(C)oc1N + amino radical, [NH2] | 310.5
- C-N: Cc1nc(CN)[c]o1 + amino radical, [NH2] | 472.6
- C-H: [CH2]c1nc(CN)c(N)o1 + hydrogen atom, [H] | 362.4
- C-H: Cc1nc([CH]N)c(N)o1 + hydrogen atom, [H] | 348.9
- N-H: Cc1nc(C[NH])c(N)o1 + hydrogen atom, [H] | 416.0
- N-H: Cc1nc(CN)c([NH])o1 + hydrogen atom, [H] | 332.3

## C1=CC=CCC=C1

- C-H: [C]1=CC=CCC=C1 + hydrogen atom, [H] | 451.7
- C-H: [C]1=CCC=CC=C1 + hydrogen atom, [H] | 449.2
- C-H: [C]1=CC=CC=CC1 + hydrogen atom, [H] | 457.0
- C-H: [CH]1C=CC=CC=C1 + hydrogen atom, [H] | 311.2

## CC#CCP(C)(C)=O

- C-C: methyl radical, [CH3] + [C]#CCP(C)(C)=O | 524.4
- C-C: [C]#CC + [CH2]P(C)(C)=O | 525.4
- C-P: [CH2]C#CC + C[P](C)=O | 313.2
- C-P: CC#CC[P](C)=O + methyl radical, [CH3] | 365.8
- C-H: [CH2]C#CCP(C)(C)=O + hydrogen atom, [H] | 379.6
- C-H: CC#C[CH]P(C)(C)=O + hydrogen atom, [H] | 373.4
- C-H: [CH2]P(C)(=O)CC#CC + hydrogen atom, [H] | 431.0